## Computed electron affinities of radicals (isolated molecules, 298.15 K, machine-learned potential, ±0.02 eV)

radical: anion, electron affinity (eV)
- C=Cc1cnc([S])nc1: C=Cc1cnc([S-])nc1, 2.905
- [CH2]C(=O)C1CC(S(C)(=O)=O)OC1=O: [CH2-]C(=O)C1CC(S(C)(=O)=O)OC1=O, 2.634
- CC(=O)[C]1CC(S(C)(=O)=O)OC1=O: CC(=O)[C-]1CC(S(C)(=O)=O)OC1=O, 3.184
- CC(=O)C1C[C](S(C)(=O)=O)OC1=O: CC(=O)C1C[C-](S(C)(=O)=O)OC1=O, 2.417
- [CH2]S(=O)(=O)C1CC(C(C)=O)C(=O)O1: [CH2-]S(=O)(=O)C1CC(C(C)=O)C(=O)O1, 2.856